# Proton affinities, computed (gas phase, 298.15 K, ±1.9 kJ/mol)

## O=C(O)CN1CC1

{"ion_formed": "O=C(O)C[NH+]1CC1", "atom": "N", "proton_affinity_kj_per_mol": 924}

## C=CCC=NCN(C)C

{"ion_formed": "C=CCC=NC[NH+](C)C", "atom": "N", "proton_affinity_kj_per_mol": 968}
{"ion_formed": "C=CCC=[NH+]CN(C)C", "atom": "N", "proton_affinity_kj_per_mol": 960}

## COCC(O)CCl

{"ion_formed": "C[OH+]CC(O)CCl", "atom": "O", "proton_affinity_kj_per_mol": 822}
{"ion_formed": "COCC([OH2+])CCl", "atom": "O", "proton_affinity_kj_per_mol": 816}

## NCc1ccnnc1

{"ion_formed": "NCc1cc[nH+]nc1", "atom": "N", "proton_affinity_kj_per_mol": 945}
{"ion_formed": "NCc1ccn[nH+]c1", "atom": "N", "proton_affinity_kj_per_mol": 944}
{"ion_formed": "[NH3+]Cc1ccnnc1", "atom": "N", "proton_affinity_kj_per_mol": 869}

## C=CC(=O)OCCCO

{"ion_formed": "C=CC(=[OH+])OCCCO", "atom": "O", "proton_affinity_kj_per_mol": 880}
{"ion_formed": "C=CC(=O)[OH+]CCCO", "atom": "O", "proton_affinity_kj_per_mol": 808}

## CC(=NO)N(C)C

{"ion_formed": "CC(=[NH+]O)N(C)C", "atom": "N", "proton_affinity_kj_per_mol": 951}
{"ion_formed": "CC(=N[OH2+])N(C)C", "atom": "O", "proton_affinity_kj_per_mol": 809}

## C#CCOC(=O)CC#N

{"ion_formed": "C#CCOC(=O)CC#[NH+]", "atom": "N", "proton_affinity_kj_per_mol": 786}
{"ion_formed": "C#CCOC(=[OH+])CC#N", "atom": "O", "proton_affinity_kj_per_mol": 783}
{"ion_formed": "C#CC[OH+]C(=O)CC#N", "atom": "O", "proton_affinity_kj_per_mol": 708}

## C=C(C)CO

{"ion_formed": "C=C(C)C[OH2+]", "atom": "O", "proton_affinity_kj_per_mol": 786}